Conformers, computed (isolated molecules, atoms numbered as in the SMILES, hydrogens last, ±0.4 kJ/mol)

C[C@H](c1ccc2c(c1)CCCCC2)[C@H]1CCCCNC1:

{"conformer": "1", "shape": "C1-C2-C3-C4 -67°; C1-C2-C14-C15 -178°", "energy_above_the_lowest_kj_per_mol": 0.00}
{"conformer": "2", "shape": "C1-C2-C3-C4 -63°; C1-C2-C14-C15 174°", "energy_above_the_lowest_kj_per_mol": 1.38}
{"conformer": "3", "shape": "C1-C2-C3-C4 141°; C1-C2-C14-C15 74°", "energy_above_the_lowest_kj_per_mol": 1.47}
{"conformer": "4", "shape": "C1-C2-C3-C4 -67°; C1-C2-C14-C15 -177°", "energy_above_the_lowest_kj_per_mol": 2.95}
{"conformer": "5", "shape": "C1-C2-C3-C4 -62°; C1-C2-C14-C15 -180°", "energy_above_the_lowest_kj_per_mol": 3.13}

C[C@H](c1ccc2c(c1)CCCCC2)[C@@H]1CCCCNC1:

{"conformer": "1", "shape": "C1-C2-C3-C4 140°; C1-C2-C14-C15 -158°", "energy_above_the_lowest_kj_per_mol": 0.00}
{"conformer": "2", "shape": "C1-C2-C3-C4 -44°; C1-C2-C14-C15 -160°", "energy_above_the_lowest_kj_per_mol": 1.96}
{"conformer": "3", "shape": "C1-C2-C3-C4 -29°; C1-C2-C14-C15 71°", "energy_above_the_lowest_kj_per_mol": 6.33}
{"conformer": "4", "shape": "C1-C2-C3-C4 118°; C1-C2-C14-C15 -56°", "energy_above_the_lowest_kj_per_mol": 14.33}
{"conformer": "5", "shape": "C1-C2-C3-C4 -60°; C1-C2-C14-C15 -58°", "energy_above_the_lowest_kj_per_mol": 14.40}

COC(=O)BCB(O)O:

{"conformer": "1", "shape": "C1-O2-C3-O4 -2°; O2-C3-B5-C6 -126°; C3-B5-C6-B7 -83°; B5-C6-B7-O8 -128°; C6-B7-O8-H16 -179°; hydrogen bond O9-H···O4 1.83 Å", "energy_above_the_lowest_kj_per_mol": 0.00}
{"conformer": "2", "shape": "C1-O2-C3-O4 -2°; O2-C3-B5-C6 62°; C3-B5-C6-B7 -90°; B5-C6-B7-O8 -126°; C6-B7-O8-H16 -179°", "energy_above_the_lowest_kj_per_mol": 10.34}
{"conformer": "3", "shape": "C1-O2-C3-O4 0°; O2-C3-B5-C6 -94°; C3-B5-C6-B7 -75°; B5-C6-B7-O8 -74°; C6-B7-O8-H16 179°", "energy_above_the_lowest_kj_per_mol": 31.50}
{"conformer": "4", "shape": "C1-O2-C3-O4 0°; O2-C3-B5-C6 -89°; C3-B5-C6-B7 88°; B5-C6-B7-O8 -104°; C6-B7-O8-H16 178°", "energy_above_the_lowest_kj_per_mol": 33.15}